Calculated conformers of CS[C@@H](N)CS(C)(=O)=O (gas phase, atoms numbered as in the SMILES, hydrogens last, machine-learned potential, ±0.4 kJ/mol)

conformer	shape	relative energy (kJ/mol)
1	C1-S2-C3-N4 165°; S2-C3-N4-H14 57°; S2-C3-C5-S6 161°; C3-C5-S6-C7 74°	0.0
2	C1-S2-C3-N4 -61°; S2-C3-N4-H14 -60°; S2-C3-C5-S6 163°; C3-C5-S6-C7 -73°; hydrogen bond N4-H···O8 2.15 Å	1.1
3	C1-S2-C3-N4 -61°; S2-C3-N4-H14 -158°; S2-C3-C5-S6 -179°; C3-C5-S6-C7 92°	3.0
4	C1-S2-C3-N4 59°; S2-C3-N4-H14 177°; S2-C3-C5-S6 165°; C3-C5-S6-C7 -74°; hydrogen bond N4-H···O8 2.22 Å	3.1
5	C1-S2-C3-N4 167°; S2-C3-N4-H14 69°; S2-C3-C5-S6 -63°; C3-C5-S6-C7 85°; hydrogen bond N4-H···O9 2.11 Å	4.5